## Computed bond dissociation enthalpy by substituent (isolated molecules, 298.15 K, ±0.02 eV)

| substituent | molecule | product | bond dissociation enthalpy (eV) |
| --- | --- | --- | --- |
| methylsulfonyl | COCC(CS(C)(=O)=O)(OC)OC | COC[C](CS(C)(=O)=O)OC + C[O] | 3.712 |
| fluoromethyl | COCC(CCF)(OC)OC | COC[C](CCF)OC + C[O] | 3.846 |
| hydroxy | COCC(CO)(OC)OC | COC[C](CO)OC + C[O] | 3.734 |
| methoxycarbonyl | COCC(CC(=O)OC)(OC)OC | COC[C](CC(=O)OC)OC + C[O] | 3.823 |
| carbamoyl | COCC(CC(N)=O)(OC)OC | COC[C](CC(N)=O)OC + C[O] | 3.841 |
| dimethylphosphino | COCC(CP(C)C)(OC)OC | COC[C](CP(C)C)OC + C[O] | 3.791 |
| H | COCC(C)(OC)OC | COC[C](C)OC + C[O] | 3.859 |

| substituent | molecule | product | bond dissociation enthalpy (eV) |
| --- | --- | --- | --- |
| methoxycarbonyl | COC(=O)CNc1cccc(C(=O)O)c1 | COC(=O)CNc1c[c]cc(C(=O)O)c1 + [H] | 4.892 |
| fluoro | O=C(O)c1cccc(NCF)c1 | O=C(O)c1c[c]cc(NCF)c1 + [H] | 4.898 |
| mercapto | O=C(O)c1cccc(NCS)c1 | O=C(O)c1c[c]cc(NCS)c1 + [H] | 4.897 |
| phenyl | O=C(O)c1cccc(NCc2ccccc2)c1 | O=C(O)c1c[c]cc(NCc2ccccc2)c1 + [H] | 4.888 |
| carboxy | O=C(O)CNc1cccc(C(=O)O)c1 | O=C(O)CNc1c[c]cc(C(=O)O)c1 + [H] | 4.874 |
| methyl | CCNc1cccc(C(=O)O)c1 | CCNc1c[c]cc(C(=O)O)c1 + [H] | 4.888 |
| hydroxy | O=C(O)c1cccc(NCO)c1 | O=C(O)c1c[c]cc(NCO)c1 + [H] | 4.896 |
| cyano | N#CCNc1cccc(C(=O)O)c1 | N#CCNc1c[c]cc(C(=O)O)c1 + [H] | 4.905 |
| ethyl | CCCNc1cccc(C(=O)O)c1 | CCCNc1c[c]cc(C(=O)O)c1 + [H] | 4.887 |
| methoxy | COCNc1cccc(C(=O)O)c1 | COCNc1c[c]cc(C(=O)O)c1 + [H] | 4.889 |
| carbamoyl | NC(=O)CNc1cccc(C(=O)O)c1 | NC(=O)CNc1c[c]cc(C(=O)O)c1 + [H] | 4.901 |
| methylsulfonyl | CS(=O)(=O)CNc1cccc(C(=O)O)c1 | CS(=O)(=O)CNc1c[c]cc(C(=O)O)c1 + [H] | 4.906 |
| formyl | O=CCNc1cccc(C(=O)O)c1 | O=CCNc1c[c]cc(C(=O)O)c1 + [H] | 4.876 |
| acetamido | CC(=O)NCNc1cccc(C(=O)O)c1 | CC(=O)NCNc1c[c]cc(C(=O)O)c1 + [H] | 4.896 |
| dimethylamino | CN(C)CNc1cccc(C(=O)O)c1 | CN(C)CNc1c[c]cc(C(=O)O)c1 + [H] | 4.882 |
| acetoxy | CC(=O)OCNc1cccc(C(=O)O)c1 | CC(=O)OCNc1c[c]cc(C(=O)O)c1 + [H] | 4.896 |
| isopropyl | CC(C)CNc1cccc(C(=O)O)c1 | CC(C)CNc1c[c]cc(C(=O)O)c1 + [H] | 4.883 |
| H | CNc1cccc(C(=O)O)c1 | CNc1c[c]cc(C(=O)O)c1 + [H] | 4.889 |
| hydroxymethyl | O=C(O)c1cccc(NCCO)c1 | O=C(O)c1c[c]cc(NCCO)c1 + [H] | 4.887 |
| chloro | O=C(O)c1cccc(NCCl)c1 | O=C(O)c1c[c]cc(NCCl)c1 + [H] | 4.902 |
| acetyl | CC(=O)CNc1cccc(C(=O)O)c1 | CC(=O)CNc1c[c]cc(C(=O)O)c1 + [H] | 4.891 |
| aminomethyl | NCCNc1cccc(C(=O)O)c1 | NCCNc1c[c]cc(C(=O)O)c1 + [H] | 4.871 |
| nitro | O=C(O)c1cccc(NC[N+](=O)[O-])c1 | O=C(O)c1c[c]cc(NC[N+](=O)[O-])c1 + [H] | 4.911 |
| trifluoromethyl | O=C(O)c1cccc(NCC(F)(F)F)c1 | O=C(O)c1c[c]cc(NCC(F)(F)F)c1 + [H] | 4.897 |
| bromo | O=C(O)c1cccc(NCBr)c1 | O=C(O)c1c[c]cc(NCBr)c1 + [H] | 4.904 |
| ethynyl | C#CCNc1cccc(C(=O)O)c1 | C#CCNc1c[c]cc(C(=O)O)c1 + [H] | 4.892 |
| vinyl | C=CCNc1cccc(C(=O)O)c1 | C=CCNc1c[c]cc(C(=O)O)c1 + [H] | 4.883 |
| tert-butyl | CC(C)(C)CNc1cccc(C(=O)O)c1 | CC(C)(C)CNc1c[c]cc(C(=O)O)c1 + [H] | 4.884 |
| amino | NCNc1cccc(C(=O)O)c1 | NCNc1c[c]cc(C(=O)O)c1 + [H] | 4.888 |
| cyclopropyl | O=C(O)c1cccc(NCC2CC2)c1 | O=C(O)c1c[c]cc(NCC2CC2)c1 + [H] | 4.887 |
| methylthio | CSCNc1cccc(C(=O)O)c1 | CSCNc1c[c]cc(C(=O)O)c1 + [H] | 4.892 |
| benzyl | O=C(O)c1cccc(NCCc2ccccc2)c1 | O=C(O)c1c[c]cc(NCCc2ccccc2)c1 + [H] | 4.887 |

| substituent | molecule | product | bond dissociation enthalpy (eV) |
| --- | --- | --- | --- |
| 2-oxopropyl | CC(=O)CCSSCCCl | CC(=O)C[CH]SSCCCl + [H] | 4.097 |
| H | CSSCCCl | [CH2]SSCCCl + [H] | 4.144 |
| acetyl | CC(=O)CSSCCCl | CC(=O)[CH]SSCCCl + [H] | 3.739 |
| 4-methoxyphenyl | COc1ccc(CSSCCCl)cc1 | COc1ccc([CH]SSCCCl)cc1 + [H] | 3.772 |
| 4-fluorophenyl | Fc1ccc(CSSCCCl)cc1 | Fc1ccc([CH]SSCCCl)cc1 + [H] | 3.779 |
| bromo | ClCCSSCBr | ClCCSS[CH]Br + [H] | 4.088 |